Enthalpies of homolysis (calculated, isolated molecules, 298.15 K, from a machine-learned potential, ±0.02 eV):

**C=CC=CSC**

bond	radicals formed	enthalpy of homolysis (eV)
C-C	[CH]=C + [CH]=CSC	5.047
C-H	[CH]=CC=CSC + [H]	4.784
C-H	C=CC=[C]SC + [H]	4.479
C-H	C=C[C]=CSC + [H]	4.364
C-H	C=[C]C=CSC + [H]	4.263
C-H	[CH2]SC=CC=C + [H]	4.058
C-S	[CH]=CC=C + C[S]	3.725
C-S	C=CC=C[S] + [CH3]	2.750

**C=CC=C[Si](C)(C)C**

bond	radicals formed	enthalpy of homolysis (eV)
C-C	[CH]=C + [CH]=C[Si](C)(C)C	4.844
C-H	[CH]=CC=C[Si](C)(C)C + [H]	4.821
C-H	C=CC=[C][Si](C)(C)C + [H]	4.440
C-Si	[CH]=CC=C + C[Si](C)C	4.417
C-H	[CH2][Si](C)(C)C=CC=C + [H]	4.347
C-H	C=[C]C=C[Si](C)(C)C + [H]	4.317
C-H	C=C[C]=C[Si](C)(C)C + [H]	4.213
C-Si	C=CC=C[Si](C)C + [CH3]	3.972

**C=CC=Cc1ccc(F)cc1**

bond	radicals formed	enthalpy of homolysis (eV)
C-F	C=CC=Cc1cc[c]cc1 + [F]	5.493
C-C	[CH]=CC=C + Fc1cc[c]cc1	5.145
C-C	[CH]=C + [CH]=Cc1ccc(F)cc1	5.056
C-H	C=CC=Cc1c[c]c(F)cc1 + [H]	4.987
C-H	C=CC=Cc1[c]cc(F)cc1 + [H]	4.872
C-H	[CH]=CC=Cc1ccc(F)cc1 + [H]	4.851
C-H	C=CC=[C]c1ccc(F)cc1 + [H]	4.588
C-H	C=C[C]=Cc1ccc(F)cc1 + [H]	4.436
C-H	C=[C]C=Cc1ccc(F)cc1 + [H]	4.215

**C=CC=Cc1ccc(OC)cc1**

bond	radicals formed	enthalpy of homolysis (eV)
C-C	[CH]=CC=C + COc1cc[c]cc1	5.165
C-C	[CH]=C + [CH]=Cc1ccc(OC)cc1	5.060
C-H	C=CC=Cc1c[c]c(OC)cc1 + [H]	4.880
C-H	[CH]=CC=Cc1ccc(OC)cc1 + [H]	4.879
C-H	C=CC=Cc1[c]cc(OC)cc1 + [H]	4.859
C-H	C=CC=[C]c1ccc(OC)cc1 + [H]	4.577
C-H	C=C[C]=Cc1ccc(OC)cc1 + [H]	4.451
C-O	C=CC=Cc1cc[c]cc1 + C[O]	4.432
C-H	[CH2]Oc1ccc(C=CC=C)cc1 + [H]	4.233
C-H	C=[C]C=Cc1ccc(OC)cc1 + [H]	4.216
C-O	C=CC=Cc1ccc([O])cc1 + [CH3]	2.606

**C=CC=Cc1ccco1**

bond	radicals formed	enthalpy of homolysis (eV)
C-C	[CH]=CC=C + [c]1ccco1	5.568
C-H	C=CC=Cc1[c]cco1 + [H]	5.204
C-H	C=CC=Cc1c[c]co1 + [H]	5.201
C-H	C=CC=Cc1cc[c]o1 + [H]	5.195
C-C	[CH]=C + [CH]=Cc1ccco1	5.146
C-H	[CH]=CC=Cc1ccco1 + [H]	4.882
C-H	C=CC=[C]c1ccco1 + [H]	4.608
C-H	C=C[C]=Cc1ccco1 + [H]	4.550
C-H	C=[C]C=Cc1ccco1 + [H]	4.149

**C=CCC=CB(O)O**

bond	radicals formed	enthalpy of homolysis (eV)
B-O	C=CCC=C[B]O + [OH]	6.440
C-B	[CH]=CCC=C + O[B]O	5.038
O-H	C=CCC=CB([O])O + [H]	4.990
C-H	[CH]=CCC=CB(O)O + [H]	4.823
C-H	C=[C]CC=CB(O)O + [H]	4.704
C-H	C=CC[C]=CB(O)O + [H]	4.634
C-H	C=CCC=[C]B(O)O + [H]	4.526
C-C	[CH]=C + [CH2]C=CB(O)O	3.648
C-C	[CH2]C=C + [CH]=CB(O)O	3.640
C-H	C=C[CH]C=CB(O)O + [H]	3.209